Calculated bond dissociation enthalpy by substituent (isolated molecules, 298.15 K, from a machine-learned potential, ±2 kJ/mol)

substituent: molecule; product; bond dissociation enthalpy (kJ/mol)
tert-butyl: CC(C)(C)Cc1cccc(C(=O)OO)c1; CC(C)(C)Cc1[c]ccc(C(=O)OO)c1 + [H]; 471
H: Cc1cccc(C(=O)OO)c1; Cc1[c]ccc(C(=O)OO)c1 + [H]; 472
ethynyl: C#CCc1cccc(C(=O)OO)c1; C#CCc1[c]ccc(C(=O)OO)c1 + [H]; 472
fluoro: O=C(OO)c1cccc(CF)c1; O=C(OO)c1cc[c]c(CF)c1 + [H]; 474
formyl: O=CCc1cccc(C(=O)OO)c1; O=CCc1[c]ccc(C(=O)OO)c1 + [H]; 474
acetamido: CC(=O)NCc1cccc(C(=O)OO)c1; CC(=O)NCc1[c]ccc(C(=O)OO)c1 + [H]; 475
acetoxy: CC(=O)OCc1cccc(C(=O)OO)c1; CC(=O)OCc1[c]ccc(C(=O)OO)c1 + [H]; 475
nitro: O=C(OO)c1cccc(C[N+](=O)[O-])c1; O=C(OO)c1cc[c]c(C[N+](=O)[O-])c1 + [H]; 476